Reaction energies (computed, isolated molecules, 298.15 K, ±0.8 kcal/mol)

reaction: reaction enthalpy (kcal/mol)
CC(=O)Nc1cccc(C(=O)OCCl)c1 + chlorine (ClCl) → CC(=O)Nc1cc(Cl)cc(C(=O)OCCl)c1 + hydrogen chloride (Cl): -28.8
CC(=O)Nc1cccc(C(=O)OCCl)c1 + nitric acid (O[N+](=O)[O-]) → CC(=O)Nc1ccc([N+](=O)[O-])c(C(=O)OCCl)c1 + water (O): -23.1
CC(=O)Nc1cccc(C(=O)OCCl)c1 + chlorine (ClCl) → CC(=O)Nc1ccc(Cl)c(C(=O)OCCl)c1 + hydrogen chloride (Cl): -23.9
CC(=O)Nc1cccc(C(=O)OCCl)c1 + methane (C) → ethane (CC) + O=CNc1cccc(C(=O)OCCl)c1: 9.2
CC(=O)Nc1cccc(C(=O)OCCl)c1 + water (O) → CC(=O)Nc1cccc(C(=O)O)c1 + OCCl: 0.3
CC(=O)Nc1cccc(C(=O)OCCl)c1 + water (O) → CC(=O)Nc1cccc(C(=O)OCO)c1 + hydrogen chloride (Cl): -3.0
CC(=O)Nc1cccc(C(=O)OCCl)c1 + nitric acid (O[N+](=O)[O-]) → CC(=O)Nc1cccc(C(=O)OCCl)c1[N+](=O)[O-] + water (O): -23.2
CC(=O)Nc1cccc(C(=O)OCCl)c1 + water (O) → acetic acid (CC(=O)O) + Nc1cccc(C(=O)OCCl)c1: 0.9
COc1ccc(C2COC(=O)C2)cc1 + chlorine (ClCl) → COc1ccc(C2COC(=O)C2)cc1Cl + hydrogen chloride (Cl): -27.4
COc1ccc(C2COC(=O)C2)cc1 + nitric acid (O[N+](=O)[O-]) → COc1ccc(C2COC(=O)C2)c([N+](=O)[O-])c1 + water (O): -28.1
COc1ccc(C2COC(=O)C2)cc1 + chlorine (ClCl) → COc1ccc(C2COC(=O)C2)c(Cl)c1 + hydrogen chloride (Cl): -29.2
COc1ccc(C2COC(=O)C2)cc1 + chlorine (ClCl) → COc1ccc(C2(Cl)COC(=O)C2)cc1 + hydrogen chloride (Cl): -29.0
COc1ccc(C2COC(=O)C2)cc1 + nitric acid (O[N+](=O)[O-]) → COc1ccc(C2COC(=O)C2)cc1[N+](=O)[O-] + water (O): -24.1
COc1ccc(C2COC(=O)C2)cc1 + chlorine (ClCl) → O=C1CC(c2ccc(OCCl)cc2)CO1 + hydrogen chloride (Cl): -29.9
C=CCC(=O)CC(O)C(C)=O + hydrogen ([H][H]) → C=CCC(=O)CC(O)C(C)O: -15.5
C=CCC(=O)CC(O)C(C)=O + methanol (CO) → C=CCC(=O)CC(O)C(C)(O)OC: -9.7
C=CCC(=O)CC(O)C(C)=O + hydroxylamine (NO) → C=CCC(CC(O)C(C)=O)=NO + water (O): -10.3
C=CCC(=O)CC(O)C(C)=O + water (O) → C=CCC(=O)CC(O)C(C)(O)O: -5.9
C=CCC(=O)CC(O)C(C)=O + chlorine (ClCl) → C=CCC(=O)CC(O)(Cl)C(C)=O + hydrogen chloride (Cl): -33.2
C=CCC(=O)CC(O)C(C)=O + hydrogen chloride (Cl) → CC(=O)C(O)CC(=O)CC(C)Cl: -17.9
C=CCC(=O)CC(O)C(C)=O + hydrogen bromide (Br) → CC(=O)C(O)CC(=O)CC(C)Br: -19.9
C=CCC(=O)CC(O)C(C)=O + chlorine (ClCl) → C=CC(Cl)C(=O)CC(O)C(C)=O + hydrogen chloride (Cl): -27.2